# Computed conformers of CC(=O)Nc1nc(N(C)c2cnsc2)cc2ncnnc12 (gas phase, atoms numbered as in the SMILES, hydrogens last, ±0.004 eV)

conformer  shape                                                                     energy above the lowest (eV)
1          C1-C2-N4-C5 176°; C2-N4-C5-N6 13°; N6-C7-N8-C9 -173°; C7-N8-C10-C11 145°  0.000
2          C1-C2-N4-C5 -1°; C2-N4-C5-N6 -1°; N6-C7-N8-C9 4°; C7-N8-C10-C11 63°       0.016
3          C1-C2-N4-C5 1°; C2-N4-C5-N6 2°; N6-C7-N8-C9 0°; C7-N8-C10-C11 127°        0.021
4          C1-C2-N4-C5 -177°; C2-N4-C5-N6 -1°; N6-C7-N8-C9 -6°; C7-N8-C10-C11 126°   0.082